**Reaction enthalpies from bond strengths (calculated, isolated molecules, 298.15 K, bond dissociation enthalpies in kcal/mol, machine-learned potential, ±0.5 kcal/mol)**

C=CC=CC(=O)C(N)=O + hydrogen peroxide (OO) -> NC(=O)C(=O)C=CC=CO + water (O): ΔH -68.3 kcal/mol
  broken: C-H in C=CC=CC(=O)C(N)=O 112.1, O-O in hydrogen peroxide (OO) 50.1
  formed: C-O in NC(=O)C(=O)C=CC=CO 111.9, H-O in water (O) 118.6

C=CC=CC(=O)C1CO1 + water (O) -> vinyl alcohol (C=CO) + C=CC(=O)C1CO1: ΔH 15.1 kcal/mol
  broken: C-C in C=CC=CC(=O)C1CO1 118.2, O-H in water (O) 118.6
  formed: C-O in vinyl alcohol (C=CO) 109.7, C-H in C=CC(=O)C1CO1 112.0